Conformers (computed, isolated molecules, atoms numbered as in the SMILES, hydrogens last, machine-learned potential, ±0.4 kJ/mol)

CS[C@H]1CC[C@@H](OC(C)=O)C1:

conformer: shape | ΔE (kJ/mol)
1: C1-S2-C3-C4 170°; C5-C6-O7-C8 -174°; C6-O7-C8-C9 -175° | 0.0
2: C1-S2-C3-C4 -67°; C5-C6-O7-C8 -169°; C6-O7-C8-C9 -179° | 0.9
3: C1-S2-C3-C4 66°; C5-C6-O7-C8 -170°; C6-O7-C8-C9 180° | 1.4
4: C1-S2-C3-C4 66°; C5-C6-O7-C8 -81°; C6-O7-C8-C9 -179° | 1.9
5: C1-S2-C3-C4 65°; C5-C6-O7-C8 -81°; C6-O7-C8-C9 -179° | 1.9

CCC(=O)SCc1ccc(F)cc1:

1: C1-C2-C3-O4 -37°; C2-C3-S5-C6 175°; C3-S5-C6-C7 -86°; S5-C6-C7-C8 -83° | 0.0
2: C1-C2-C3-O4 17°; C2-C3-S5-C6 -174°; C3-S5-C6-C7 82°; S5-C6-C7-C8 -104° | 0.2
3: C1-C2-C3-O4 1°; C2-C3-S5-C6 178°; C3-S5-C6-C7 -88°; S5-C6-C7-C8 94° | 0.4
4: C1-C2-C3-O4 0°; C2-C3-S5-C6 -180°; C3-S5-C6-C7 -180°; S5-C6-C7-C8 -89° | 4.7
5: C1-C2-C3-O4 -74°; C2-C3-S5-C6 -176°; C3-S5-C6-C7 177°; S5-C6-C7-C8 -91° | 5.2